A relaxed molecule, calculated positions (Å). Atoms in no particular order

atom x y z
F1 -2.491 -0.981 0.068
C2 1.876 -0.997 0.335
C3 3.015 -2.988 -0.065
O4 -0.391 0.922 -0.196
C5 -2.232 -0.015 0.976
C6 -2.163 1.870 -2.083
H7 -3.601 1.863 -0.554
O8 1.025 -1.597 0.937
H9 1.981 0.709 -0.937
O10 0.503 1.565 1.775
O11 2.945 -1.564 -0.230
H12 3.058 -3.240 0.991
C13 -1.697 1.234 0.293
C14 -2.570 1.685 -0.832
H15 -1.619 2.006 1.059
H16 2.144 -3.459 -0.512
H17 2.740 0.926 0.650
H18 -1.542 -0.414 1.716
H19 -1.140 1.688 -2.376
C20 1.888 0.501 0.126
F21 -3.407 0.298 1.584
H22 -2.855 2.206 -2.840
C23 0.616 1.075 0.686
H24 3.922 -3.293 -0.572

SMILES: C=C[C@H](OC(=O)CC(=O)OC)C(F)F